**Effects of one substituent (calculated, gas phase, 298.15 K, from a machine-learned potential, ±0.5 kcal/mol)**

Bond dissociation enthalpy:

substituent: molecule; product; bond dissociation enthalpy (kcal/mol)
amino: Nc1ccc(Cl)o1; Nc1c[c]c(Cl)o1 + [H]; 120.8
methoxy: COc1ccc(Cl)o1; COc1c[c]c(Cl)o1 + [H]; 120.8
tert-butyl: CC(C)(C)c1ccc(Cl)o1; CC(C)(C)c1c[c]c(Cl)o1 + [H]; 121.0
cyclopropyl: Clc1ccc(C2CC2)o1; Clc1[c]cc(C2CC2)o1 + [H]; 121.0
isopropyl: CC(C)c1ccc(Cl)o1; CC(C)c1c[c]c(Cl)o1 + [H]; 121.0
propargyl: C#CCc1ccc(Cl)o1; C#CCc1c[c]c(Cl)o1 + [H]; 121.1
phenoxy: Clc1ccc(Oc2ccccc2)o1; Clc1[c]cc(Oc2ccccc2)o1 + [H]; 121.2
H: Clc1ccco1 (2-chlorofuran); Clc1[c]cco1 + [H]; 121.3
4-chlorophenyl: Clc1ccc(-c2ccc(Cl)o2)cc1; Clc1ccc(-c2c[c]c(Cl)o2)cc1 + [H]; 121.3
acetyl: CC(=O)c1ccc(Cl)o1; CC(=O)c1c[c]c(Cl)o1 + [H]; 121.4
methoxycarbonyl: COC(=O)c1ccc(Cl)o1; COC(=O)c1c[c]c(Cl)o1 + [H]; 121.6
carboxy: O=C(O)c1ccc(Cl)o1; O=C(O)c1c[c]c(Cl)o1 + [H]; 121.6

Deprotonation enthalpy:

substituent: molecule; product; deprotonation enthalpy (kcal/mol)
methylsulfinyl: CS(=O)NC(=O)NC(C)(C)C; CS(=O)[N-]C(=O)NC(C)(C)C; 339.3
4-pyridyl: CC(C)(C)NC(=O)Nc1ccncc1; CC(C)(C)NC(=O)[N-]c1ccncc1; 339.7
chloro: CC(C)(C)NC(=O)NCl; CC(C)(C)NC(=O)[N-]Cl; 343.8
hydroxymethyl: CC(C)(C)NC(=O)NCO; CC(C)(C)NC(=O)[N-]CO; 354.2
isopropyl: CC(C)NC(=O)NC(C)(C)C; CC(C)[N-]C(=O)NC(C)(C)C; 358.7
H: CC(C)(C)NC(N)=O; CC(C)(C)NC([NH-])=O; 361.6

nitro: CCCC(C)[N+](=O)[O-]; CCC[C-](C)[N+](=O)[O-]; 356.9
peroxycarboxy: CCCC(C)C(=O)OO; CCC[C-](C)C(=O)OO; 360.2
formyl: CCCC(C)C=O; CCC[C-](C)C=O; 363.4
acetyl: CCCC(C)C(C)=O; CCC[C-](C)C(C)=O; 368.9
carboxy: CCCC(C)C(=O)O; CCC[C-](C)C(=O)O; 369.6
methylsulfonyl: CCCC(C)S(C)(=O)=O; CCC[C-](C)S(C)(=O)=O; 369.8
methoxycarbonyl: CCCC(C)C(=O)OC; CCC[C-](C)C(=O)OC; 372.2
carbamoyl: CCCC(C)C(N)=O; CCC[C-](C)C(N)=O; 376.3
cyano: CCCC(C)C#N; CCC[C-](C)C#N; 376.7